Bond lengths and angles of COC(=O)CN[C@@H]1CNc2nc(/N=C/[C@@H]3CN3)c(C)cc21, calculated (isolated molecules, atoms numbered as in the SMILES, hydrogens last):

bond: length (Å)
C1-O2: 1.434
O2-C3: 1.336
C3=O4: 1.207
C3-C5: 1.516
C5-N6: 1.453
N6-C7: 1.468
C7-C8: 1.549
C8-N9: 1.467
N9-C10: 1.384
C10:N11: 1.321
N11:C12: 1.343
C12-N13: 1.410
N13=C14: 1.276
C14-C15: 1.474
C15-C16: 1.492
C16-N17: 1.459
C12:C18: 1.400
C18-C19: 1.501
C18:C20: 1.399
C20:C21: 1.378
C21-C7: 1.514
C21:C10: 1.399
N17-C15: 1.463

angle: value (degrees)
C1-O2-C3: 114.6
O2-C3-O4: 124.0
O2-C3-C5: 112.2
O4-C3-C5: 123.8
C3-C5-N6: 113.2
C5-N6-C7: 114.3
N6-C7-C8: 111.3
N6-C7-C21: 116.1
C8-C7-C21: 101.0
C7-C8-N9: 104.8
C8-N9-C10: 107.8
N9-C10-N11: 123.6
N9-C10-C21: 110.9
N11-C10-C21: 125.4